# Acidities of [N-]=[N+]=NC(=O)CO (computed, gas phase, 298.15 K, from a machine-learned potential, ±0.4 kcal/mol)

ion formed: atom, deprotonation enthalpy (kcal/mol)
[N-]=[N+]=NC(=O)[CH-]O: C, 353.7
[N-]=[N+]=NC(=O)C[O-]: O, 362.6